Geometry (calculated, isolated molecules, Å, at the energy minimum)

27
C8H17NS
H 2.5438 -0.3973 1.6509
C 1.6603 0.1756 1.3653
H 1.1307 -1.7027 0.4963
N -0.5199 -0.4873 0.2193
C -1.0155 -0.9923 -1.0718
C -2.5279 -0.8580 -1.1962
H 1.5372 3.5471 0.3780
C 1.0864 2.6258 0.7464
C -0.9733 0.8400 0.5307
H -2.0462 0.8989 0.3913
H -2.8597 -1.3862 -2.0887
H -0.7713 1.0653 1.5755
H 1.0550 0.2568 2.2706
S -0.2389 2.2312 -0.4198
H -1.0767 -2.8377 -2.1684
H 2.6675 1.4258 -0.0531
H -3.0201 -1.3044 -0.3310
H -1.0223 -3.0456 -0.4123
C 0.9374 -0.6496 0.3002
H 0.4376 -2.6109 -1.3115
H 1.3939 -0.4148 -0.6738
H 2.8891 1.9179 1.6175
H -0.5460 -0.4141 -1.8844
C -0.6369 -2.4587 -1.2472
H -2.8579 0.1738 -1.2942
H 0.6240 2.8516 1.7096
C 2.1496 1.5497 0.9008
SMILES: CC(C)N1CCCCSC1

24
C9H8N2O3S2
H 2.0679 -2.4458 1.4907
O 1.0852 3.0000 -0.5557
H -2.6395 -1.4134 2.2982
S 0.4693 1.9699 0.2136
N -3.1782 0.6558 -0.7708
C 1.3476 -0.5025 0.9453
C 1.3438 0.4677 -0.0514
C -2.0904 0.7067 -0.0367
H 0.8221 -0.3160 1.8699
C 2.0139 0.2839 -1.2582
O -1.8899 -0.0234 1.0527
C -1.1030 1.6226 -0.5352
C 2.7024 -0.9035 -1.4669
H 2.0025 1.0684 -2.0014
C 2.0450 -1.6843 0.7248
O 0.2302 2.1150 1.6151
H -3.1789 -1.5873 0.6030
H -3.8650 -0.3050 1.6209
N -1.4653 2.2308 -1.6412
H 3.2326 -1.0619 -2.3947
C 2.7166 -1.8833 -0.4774
H 3.2594 -2.8032 -0.6426
C -2.9722 -0.8889 1.4106
S -2.9560 1.6976 -2.0126
SMILES: COc1nsnc1S(=O)(=O)c1ccccc1